Reaction energies (computed, isolated molecules, 298.15 K, ±0.5 to 1 kcal/mol)

reaction	type	heat of reaction (kcal/mol)
CP(C)C1CCN1 + ClCl -> CP(CCl)C1CCN1 + Cl	chlorination of a saturated carbon	-26.9
CP(C)C1CCN1 + ClCl -> CP(C)C1CC(Cl)N1 + Cl	chlorination of a saturated carbon	-35.1
O=C(O)C(Br)CO -> OCCBr + O=C=O	loss of carbon dioxide	-8.6
O=C(O)C(Br)CO + CO -> COC(=O)C(Br)CO + O	esterification with methanol	-5.6
O=C(O)C(Br)CO + C -> CC(Br)C(=O)O + CO	exchange of groups with methane	6.8
O=C(O)C(Br)CO + CN -> CNC(=O)C(Br)CO + O	condensation of the acid with methylamine	-10.3
O=C(O)C(Br)CO -> O=C(O)C=CO + Br	loss of hydrogen bromide	1.2
O=C(O)C(Br)CO + ClCl -> O=C(O)C(Cl)(Br)CO + Cl	chlorination of a saturated carbon	-23.2
O=C(O)C(Br)CO -> C=C(Br)C(=O)O + O	loss of water	11.3
O=C(O)C(Br)CO + Cl -> O=C(O)C(Cl)CO + Br	exchange of bromine for chlorine	2.6
CN(C)c1cccc(C(=O)NCC(=O)O)c1 + O -> CN(C)c1cccc(C(=O)O)c1 + NCC(=O)O	hydrolysis of the C(=O)-N bond	5.2
CN(C)c1cccc(C(=O)NCC(=O)O)c1 + O[N+](=O)[O-] -> CN(C)c1cccc(C(=O)NCC(=O)O)c1[N+](=O)[O-] + O	nitration of the aromatic ring with nitric acid	-21.2
CN(C)c1cccc(C(=O)NCC(=O)O)c1 + C -> Cc1cccc(N(C)C)c1 + O=CNCC(=O)O	exchange of groups with methane	9.7
CN(C)c1cccc(C(=O)NCC(=O)O)c1 + CO -> COC(=O)CNC(=O)c1cccc(N(C)C)c1 + O	esterification with methanol	-5.2
CN(C)c1cccc(C(=O)NCC(=O)O)c1 + O[N+](=O)[O-] -> CN(C)c1ccc([N+](=O)[O-])c(C(=O)NCC(=O)O)c1 + O	nitration of the aromatic ring with nitric acid	-26.9
CN(C)c1cccc(C(=O)NCC(=O)O)c1 + ClCl -> CN(CCl)c1cccc(C(=O)NCC(=O)O)c1 + Cl	chlorination of a saturated carbon	-32.0
CN(C)c1cccc(C(=O)NCC(=O)O)c1 + CN -> CNC(=O)CNC(=O)c1cccc(N(C)C)c1 + O	condensation of the acid with methylamine	-8.3
CN(C)c1cccc(C(=O)NCC(=O)O)c1 -> CNC(=O)c1cccc(N(C)C)c1 + O=C=O	loss of carbon dioxide	-5.4